Calculated bonds broken and formed (gas phase, 298.15 K, bond dissociation enthalpies in kJ/mol, from a machine-learned potential, ±1.8 kJ/mol):

CS(=O)C1CC1N + [H][H] -> N + CS(=O)C1CC1; broken N-C in CS(=O)C1CC1N 402.1, H-H in [H][H] 435.4; formed N-H in N 448.6, C-H in CS(=O)C1CC1 456.7; ΔH 837.5 - 905.3 = -67.8 kJ/mol